## Enthalpies of homolysis, calculated (gas phase, 298.15 K, machine-learned potential, ±2 kJ/mol)

### CC(C)c1coc(N(C)C)n1

bond: radicals formed; enthalpy of homolysis (kJ/mol)
- C-H: CC(C)c1[c]oc(N(C)C)n1 + hydrogen atom, [H]; 508
- C-C: isopropyl radical, C[CH]C + CN(C)c1n[c]co1; 457
- C-N: CC(C)c1co[c]n1 + C[N]C; 450
- C-H: [CH2]C(C)c1coc(N(C)C)n1 + hydrogen atom, [H]; 427
- C-H: [CH2]N(C)c1nc(C(C)C)co1 + hydrogen atom, [H]; 391
- C-H: C[C](C)c1coc(N(C)C)n1 + hydrogen atom, [H]; 358
- C-C: methyl radical, [CH3] + C[CH]c1coc(N(C)C)n1; 322
- C-N: C[N]c1nc(C(C)C)co1 + methyl radical, [CH3]; 291

### CC(C)c1coc(N)n1

- C-H: CC(C)c1[c]oc(N)n1 + hydrogen atom, [H]; 509
- C-N: CC(C)c1co[c]n1 + amino radical, [NH2]; 480
- C-C: isopropyl radical, C[CH]C + Nc1n[c]co1; 458
- C-H: [CH2]C(C)c1coc(N)n1 + hydrogen atom, [H]; 429
- N-H: CC(C)c1coc([NH])n1 + hydrogen atom, [H]; 368
- C-H: C[C](C)c1coc(N)n1 + hydrogen atom, [H]; 358
- C-C: methyl radical, [CH3] + C[CH]c1coc(N)n1; 322

### CC(C)c1coc(O)n1

- C-H: CC(C)c1[c]oc(O)n1 + hydrogen atom, [H]; 511
- C-O: CC(C)c1co[c]n1 + hydroxyl radical, [OH]; 507
- C-C: isopropyl radical, C[CH]C + Oc1n[c]co1; 460
- C-H: [CH2]C(C)c1coc(O)n1 + hydrogen atom, [H]; 427
- C-H: C[C](C)c1coc(O)n1 + hydrogen atom, [H]; 358
- C-C: methyl radical, [CH3] + C[CH]c1coc(O)n1; 322
- O-H: CC(C)c1coc([O])n1 + hydrogen atom, [H]; 321

### CC(C)c1coc(S(C)(=O)=O)n1

- C-H: CC(C)c1[c]oc(S(C)(=O)=O)n1 + hydrogen atom, [H]; 510
- C-C: isopropyl radical, C[CH]C + CS(=O)(=O)c1n[c]co1; 464
- C-H: [CH2]S(=O)(=O)c1nc(C(C)C)co1 + hydrogen atom, [H]; 440
- C-H: [CH2]C(C)c1coc(S(C)(=O)=O)n1 + hydrogen atom, [H]; 431
- C-H: C[C](C)c1coc(S(C)(=O)=O)n1 + hydrogen atom, [H]; 363
- C-S: CC(C)c1co[c]n1 + C[S](=O)=O; 338
- C-C: methyl radical, [CH3] + C[CH]c1coc(S(C)(=O)=O)n1; 329
- C-S: CC(C)c1coc([S](=O)=O)n1 + methyl radical, [CH3]; 318